**Geometry (calculated, isolated molecules, Å, at the energy minimum)**

23
C7H12N2OS
H -2.3198 0.1023 -0.9271
C -1.1381 -2.1555 -0.2177
H -0.7359 -3.0552 0.2410
O 2.2540 0.9746 -1.4995
H -3.1796 -2.2345 -1.1913
H 1.6819 2.5838 1.2037
H 4.2544 1.6731 -1.3142
S -0.5296 1.6034 2.3704
H 0.5148 -0.0792 -0.5759
H 2.9432 2.9679 -1.2591
H -0.6999 -2.0278 -1.2092
C 2.4888 1.1681 -0.1020
C -2.6707 -1.9583 -0.2723
H -3.1246 0.0738 0.6599
C 0.3537 1.0919 1.0623
C -2.4411 -0.4543 0.0022
H -3.1606 -2.4448 0.5686
H 2.9473 0.3040 0.3669
C -1.0633 -0.8443 0.5785
H -1.1391 -1.0146 1.6501
C 3.2302 1.9382 -1.0918
N 1.4489 1.7971 0.6217
N 0.0852 -0.0096 0.3348
SMILES: S=C(NC1CCC1)N[C@@H]1CO1

20
C8H10OS
C 0.6863 0.9168 0.3540
H 0.8618 -1.6209 -2.0207
S -1.4862 -0.3152 -3.2728
C -0.7849 1.1601 0.1779
H -1.2178 1.9545 0.7729
C 0.5815 -0.8137 2.2833
C 1.1999 -0.1525 -0.5609
H -0.7929 0.8259 -3.3664
H 2.2647 -0.3505 -0.5325
H -0.3684 -1.1269 1.8520
H 1.2308 1.8496 0.1882
H -2.6175 0.6704 -0.7174
O 1.3844 1.4099 2.5852
H 0.5407 -0.8441 3.3674
H 1.3414 -1.5112 1.9296
H -1.5828 -1.5729 -1.3242
C 0.9384 0.5767 1.8301
C 0.4267 -0.8618 -1.3842
C -1.5617 0.4473 -0.6394
C -1.0445 -0.6417 -1.5221
SMILES: CC(=O)[C@H]1C=C[C@H](S)C=C1

27
C8H16NOP
C 0.7309 -0.2525 0.2283
C -1.2650 2.9063 1.3615
H 1.6327 -2.8684 -1.5224
C 1.1712 -1.2619 -2.8356
H -1.2175 3.1666 0.3052
H -2.1925 2.3623 1.5504
H -0.5514 -3.1131 -0.8501
H -0.1921 0.3302 -2.1614
H -1.1782 -0.0856 1.1360
H -1.2743 3.8294 1.9412
H -0.2577 2.4327 4.1425
H 0.4477 0.8220 3.9786
C -0.2705 1.5184 3.5487
P 0.2113 1.9052 1.8152
N 0.6072 -1.4509 -0.4157
C 1.5380 -1.7819 -1.4662
H -1.2675 1.0773 3.6021
H 1.9122 -1.4535 -3.6065
H 0.3340 0.4626 -3.9202
H -1.4656 -1.6041 -0.8107
C -0.6502 -2.1595 -0.3397
H 1.6971 0.2231 0.0938
C 0.2526 -0.1433 -3.0274
H 2.5198 -1.3862 -1.1984
C -0.1949 0.3560 1.0020
O -0.1721 -1.4946 -3.2569
H -0.9055 -2.3367 0.7059
SMILES: CN(/C=C/P(C)C)C[C@@H]1CO1